Conformers (computed, gas phase, atoms numbered as in the SMILES, hydrogens last, machine-learned potential, ±0.1 kcal/mol)

**O=Cc1cc(S)[nH]n1**

{"conformer": "1", "shape": "O1-C2-C3-C4 0°; C4-C5-S6-H11 92°", "energy_above_the_lowest_kcal_per_mol": 0.00}
{"conformer": "2", "shape": "O1-C2-C3-C4 -179°; C4-C5-S6-H11 93°", "energy_above_the_lowest_kcal_per_mol": 3.61}

**O=[N+]([O-])c1cc(C2CC2)[nH]n1**

{"conformer": "1", "shape": "O1-N2-C4-C5 -1°; C5-C6-C7-C8 34°", "energy_above_the_lowest_kcal_per_mol": 0.00}
{"conformer": "2", "shape": "O1-N2-C4-C5 0°; C5-C6-C7-C8 -55°", "energy_above_the_lowest_kcal_per_mol": 0.07}

**O=[N+]([O-])c1cc(C2CC2)n[nH]1**

{"conformer": "1", "shape": "O1-N2-C4-C5 180°; C5-C6-C7-C8 -144°", "energy_above_the_lowest_kcal_per_mol": 0.00}
{"conformer": "2", "shape": "O1-N2-C4-C5 1°; C5-C6-C7-C8 34°", "energy_above_the_lowest_kcal_per_mol": 0.32}